Vibrations (computed, isolated molecules, harmonic):

C[C@H]1C[C@H](CP(C)C)[C@@H](C#Cc2nnon2)C1, C12H18N3OP:

Frequencies (harmonic, cm-1): 4, 15, 22, 38, 55, 68, 99, 122, 134, 185, 195, 207, 219, 243, 255, 281, 290, 320, 334, 392, 422, 443, 483, 541, 549, 563, 653, 656, 670, 683, 728, 749, 749, 794, 821, 833, 854, 884, 921, 925, 944, 953, 964, 974, 987, 1023, 1047, 1062, 1075, 1109, 1118, 1139, 1142, 1174, 1230, 1233, 1260, 1271, 1288, 1302, 1311, 1316, 1330, 1332, 1353, 1372, 1386, 1393, 1417, 1457, 1467, 1470, 1474, 1477, 1482, 1494, 1502, 1504, 1508, 1564, 2314, 2999, 3017, 3022, 3022, 3025, 3029, 3032, 3041, 3052, 3058, 3096, 3103, 3109, 3110, 3112, 3112, 3125, 3126
Zero-point energy: 752 kJ/mol
Entropy at 298.15 K (vibrations below 60 cm^-1 counted as 60): 586.7 J/(mol K)
Rotational constants (GHz): 0.468, 0.212, 0.155

C[C@H]1C[C@@H](CP(C)C)[C@H](C#Cc2nnon2)C1, C12H18N3OP:

Frequencies (harmonic, cm-1): 13, 16, 37, 58, 62, 81, 92, 135, 147, 190, 196, 210, 219, 230, 244, 275, 289, 329, 345, 393, 428, 444, 482, 532, 541, 605, 654, 655, 674, 683, 728, 746, 749, 785, 826, 836, 870, 877, 908, 924, 942, 951, 962, 968, 985, 1036, 1048, 1058, 1073, 1099, 1112, 1126, 1142, 1186, 1190, 1240, 1266, 1272, 1284, 1288, 1312, 1316, 1326, 1331, 1356, 1369, 1388, 1397, 1418, 1457, 1467, 1469, 1472, 1476, 1483, 1488, 1503, 1504, 1509, 1567, 2311, 3000, 3008, 3019, 3020, 3023, 3029, 3036, 3042, 3054, 3059, 3093, 3102, 3109, 3110, 3111, 3113, 3125, 3126
Zero-point energy: 753 kJ/mol
Entropy at 298.15 K (vibrations below 60 cm^-1 counted as 60): 582.8 J/(mol K)
Rotational constants (GHz): 0.452, 0.255, 0.177

C=C[C@H](N/C=C\c1ccc(OC)cc1)B(O)O, C12H16BNO3:

Frequencies (harmonic, cm-1): 24, 29, 45, 60, 75, 87, 101, 138, 148, 211, 221, 251, 280, 294, 308, 327, 393, 405, 423, 467, 486, 496, 525, 557, 566, 616, 634, 645, 650, 669, 713, 729, 752, 796, 830, 839, 855, 869, 938, 944, 958, 964, 981, 1022, 1030, 1031, 1048, 1083, 1098, 1131, 1147, 1181, 1183, 1200, 1213, 1224, 1226, 1284, 1300, 1303, 1317, 1337, 1349, 1388, 1431, 1439, 1447, 1458, 1479, 1500, 1506, 1518, 1556, 1619, 1661, 1680, 1699, 2919, 3019, 3086, 3139, 3155, 3155, 3167, 3175, 3187, 3190, 3203, 3217, 3236, 3568, 3825, 3855
Zero-point energy: 709 kJ/mol
Entropy at 298.15 K (vibrations below 60 cm^-1 counted as 60): 559.5 J/(mol K)
Rotational constants (GHz): 0.919, 0.190, 0.163

C[C@H]1N[C@H](S)C[C@H](C#N)[C@]1(CSc1cocn1)[P@](C)CS(C)(=O)=O, C14H22N3O3PS3:

Frequencies (harmonic, cm-1): 20, 24, 37, 42, 66, 73, 82, 103, 112, 114, 128, 134, 146, 154, 175, 192, 213, 218, 225, 242, 260, 269, 276, 285, 294, 302, 310, 321, 350, 365, 365, 388, 408, 409, 450, 487, 491, 510, 527, 565, 582, 609, 632, 661, 675, 690, 726, 740, 749, 762, 783, 790, 791, 805, 821, 856, 865, 884, 902, 924, 927, 932, 958, 964, 972, 980, 985, 1017, 1030, 1047, 1091, 1107, 1124, 1132, 1139, 1152, 1162, 1175, 1180, 1182, 1206, 1227, 1238, 1257, 1264, 1293, 1310, 1329, 1331, 1333, 1352, 1362, 1368, 1374, 1385, 1399, 1421, 1437, 1459, 1463, 1463, 1473, 1481, 1485, 1495, 1506, 1518, 1553, 1567, 2281, 2697, 2973, 3040, 3044, 3058, 3060, 3062, 3067, 3084, 3098, 3110, 3119, 3130, 3134, 3135, 3136, 3138, 3166, 3175, 3283, 3304, 3532
Zero-point energy: 944 kJ/mol
Entropy at 298.15 K (vibrations below 60 cm^-1 counted as 60): 720.6 J/(mol K)
Rotational constants (GHz): 0.214, 0.155, 0.118

NS(=O)(=O)c1nc(F)no1, C2H2FN3O3S:

Frequencies (harmonic, cm-1): 22, 111, 144, 267, 300, 311, 336, 417, 469, 490, 534, 549, 641, 700, 735, 760, 922, 940, 1016, 1060, 1084, 1225, 1271, 1414, 1462, 1570, 1595, 1627, 3549, 3670
Zero-point energy: 175 kJ/mol
Entropy at 298.15 K (vibrations below 60 cm^-1 counted as 60): 386.4 J/(mol K)
Rotational constants (GHz): 2.933, 0.749, 0.679